Conformers, calculated (gas phase, atoms numbered as in the SMILES, hydrogens last, ±0.1 kcal/mol)

CS/C=N\C(=O)Cc1ccc(C(F)(F)F)cc1

conformer	shape	energy above the lowest (kcal/mol)
1	C1-S2-C3-N4 161°; C3-N4-C5-O6 75°; N4-C5-C7-C8 66°; C5-C7-C8-C9 87°; C10-C11-C12-F13 22°	0.00
2	C1-S2-C3-N4 162°; C3-N4-C5-O6 73°; N4-C5-C7-C8 69°; C5-C7-C8-C9 -90°; C10-C11-C12-F13 75°	0.00
3	C1-S2-C3-N4 162°; C3-N4-C5-O6 73°; N4-C5-C7-C8 70°; C5-C7-C8-C9 -90°; C10-C11-C12-F13 58°	0.06
4	C1-S2-C3-N4 163°; C3-N4-C5-O6 71°; N4-C5-C7-C8 67°; C5-C7-C8-C9 85°; C10-C11-C12-F13 96°	0.15

CS/C=N/C(=O)Cc1ccc([N+](=O)[O-])cc1

conformer	shape	energy above the lowest (kcal/mol)
1	C1-S2-C3-N4 1°; C3-N4-C5-O6 32°; N4-C5-C7-C8 61°; C5-C7-C8-C9 -96°; C10-C11-N12-O13 -179°	0.00
2	C1-S2-C3-N4 2°; C3-N4-C5-O6 33°; N4-C5-C7-C8 65°; C5-C7-C8-C9 -91°; C10-C11-N12-O13 -180°	0.01
3	C1-S2-C3-N4 -2°; C3-N4-C5-O6 -27°; N4-C5-C7-C8 74°; C5-C7-C8-C9 78°; C10-C11-N12-O13 0°	0.19
4	C1-S2-C3-N4 2°; C3-N4-C5-O6 20°; N4-C5-C7-C8 -72°; C5-C7-C8-C9 94°; C10-C11-N12-O13 1°	0.19
5	C1-S2-C3-N4 0°; C3-N4-C5-O6 1°; N4-C5-C7-C8 -180°; C5-C7-C8-C9 89°; C10-C11-N12-O13 0°	0.82

CS/C=N/C(=O)Cc1ccncc1

conformer	shape	energy above the lowest (kcal/mol)
1	C1-S2-C3-N4 0°; C3-N4-C5-O6 31°; N4-C5-C7-C8 58°; C5-C7-C8-C9 87°	0.00
2	C1-S2-C3-N4 2°; C3-N4-C5-O6 38°; N4-C5-C7-C8 68°; C5-C7-C8-C9 84°	0.01
3	C1-S2-C3-N4 -1°; C3-N4-C5-O6 -8°; N4-C5-C7-C8 69°; C5-C7-C8-C9 -96°	0.33
4	C1-S2-C3-N4 -1°; C3-N4-C5-O6 -6°; N4-C5-C7-C8 69°; C5-C7-C8-C9 78°	0.34
5	C1-S2-C3-N4 -2°; C3-N4-C5-O6 -29°; N4-C5-C7-C8 -171°; C5-C7-C8-C9 116°	0.59

CS/C=N\C(=O)Cc1ccncc1

conformer	shape	energy above the lowest (kcal/mol)
1	C1-S2-C3-N4 162°; C3-N4-C5-O6 68°; N4-C5-C7-C8 61°; C5-C7-C8-C9 82°	0.00
2	C1-S2-C3-N4 158°; C3-N4-C5-O6 74°; N4-C5-C7-C8 59°; C5-C7-C8-C9 87°	0.02
3	C1-S2-C3-N4 163°; C3-N4-C5-O6 63°; N4-C5-C7-C8 63°; C5-C7-C8-C9 76°	0.02

CSCC(=O)/N=C/C#N

conformer	shape	energy above the lowest (kcal/mol)
1	C1-S2-C3-C4 -70°; S2-C3-C4-O5 94°; C3-C4-N6-C7 101°	0.00
2	C1-S2-C3-C4 -70°; S2-C3-C4-O5 97°; C3-C4-N6-C7 -179°	1.59
3	C1-S2-C3-C4 70°; S2-C3-C4-O5 -14°; C3-C4-N6-C7 -135°	2.10
4	C1-S2-C3-C4 -170°; S2-C3-C4-O5 -114°; C3-C4-N6-C7 -127°	3.19

15
CSCC(=O)/N=C/C#N conformer 1, 0.00 kcal/mol
C 0.461 0.084 2.392
S 0.810 1.193 1.015
C -0.832 1.247 0.254
C -1.094 -0.097 -0.368
O -1.678 -0.994 0.186
N -0.599 -0.222 -1.685
C 0.490 -0.851 -1.856
C 1.026 -1.010 -3.187
N 1.503 -1.158 -4.231
H -0.272 0.529 3.060
H 1.401 -0.046 2.923
H 0.104 -0.882 2.042
H -0.801 2.031 -0.499
H -1.590 1.465 1.002
H 1.070 -1.290 -1.048

15
CSCC(=O)/N=C/C#N conformer 2, 1.59 kcal/mol
C 1.332 1.322 -1.849
S 0.064 0.072 -2.122
C -1.135 0.603 -0.872
C -0.530 0.287 0.457
O 0.071 1.086 1.131
N -0.684 -1.113 0.811
C -0.196 -1.401 1.952
C -0.296 -2.747 2.449
N -0.350 -3.813 2.898
H 1.732 1.267 -0.839
H 0.936 2.317 -2.036
H 2.125 1.110 -2.562
H -2.032 0.013 -1.038
H -1.338 1.666 -0.964
H 0.304 -0.669 2.585

15
CSCC(=O)/N=C/C#N conformer 3, 2.10 kcal/mol
C 1.417 0.967 2.452
S 1.967 -0.413 1.433
C 0.415 -0.866 0.663
C -0.123 0.127 -0.338
O 0.247 1.262 -0.483
N -1.223 -0.414 -1.077
C -1.184 -0.192 -2.328
C -2.251 -0.661 -3.176
N -3.080 -1.024 -3.897
H 0.626 0.649 3.128
H 1.085 1.793 1.831
H 2.279 1.276 3.039
H -0.365 -1.034 1.409
H 0.564 -1.821 0.158
H -0.374 0.351 -2.814

15
CSCC(=O)/N=C/C#N conformer 4, 3.19 kcal/mol
C 1.256 -0.113 -2.623
S 0.207 -0.708 -1.288
C -0.392 0.897 -0.695
C -1.124 0.690 0.603
O -2.304 0.871 0.754
N -0.273 0.314 1.680
C -0.609 -0.735 2.312
C 0.158 -1.163 3.454
N 0.741 -1.551 4.375
H 1.683 -0.992 -3.100
H 2.059 0.507 -2.233
H 0.673 0.441 -3.356
H -1.074 1.347 -1.411
H 0.466 1.545 -0.515
H -1.467 -1.349 2.043

CSCC(=O)/N=C\C#N

conformer	shape	energy above the lowest (kcal/mol)
1	C1-S2-C3-C4 -69°; S2-C3-C4-O5 103°; C3-C4-N6-C7 109°	0.00
2	C1-S2-C3-C4 69°; S2-C3-C4-O5 -87°; C3-C4-N6-C7 118°	2.70
3	C1-S2-C3-C4 -66°; S2-C3-C4-O5 -3°; C3-C4-N6-C7 -95°	2.84
4	C1-S2-C3-C4 91°; S2-C3-C4-O5 137°; C3-C4-N6-C7 111°	3.00
5	C1-S2-C3-C4 -82°; S2-C3-C4-O5 -98°; C3-C4-N6-C7 111°	3.64

15
CSCC(=O)/N=C\C#N conformer 1, 0.00 kcal/mol
C 0.615 -1.988 -0.267
S 1.410 -0.488 -0.873
C 1.415 0.482 0.654
C 0.004 0.867 1.004
O -0.656 0.334 1.859
N -0.491 1.967 0.259
C -1.384 1.793 -0.625
C -1.949 0.508 -0.983
N -2.428 -0.500 -1.289
H 0.572 -2.670 -1.113
H -0.397 -1.791 0.079
H 1.208 -2.433 0.528
H 2.017 1.365 0.456
H 1.842 -0.095 1.472
H -1.776 2.649 -1.161

15
CSCC(=O)/N=C\C#N conformer 2, 2.70 kcal/mol
C 1.004 -0.760 2.512
S -0.643 -1.126 1.881
C -0.833 0.252 0.723
C 0.105 0.070 -0.438
O 1.249 0.449 -0.447
N -0.429 -0.710 -1.495
C -0.577 -0.192 -2.644
C -0.305 1.196 -2.963
N -0.135 2.306 -3.242
H 1.234 -1.547 3.226
H 1.014 0.202 3.020
H 1.741 -0.767 1.713
H -0.607 1.194 1.217
H -1.871 0.234 0.398
H -0.946 -0.802 -3.460

15
CSCC(=O)/N=C\C#N conformer 3, 2.84 kcal/mol
C -0.439 1.548 1.735
S 0.264 0.025 2.391
C 0.736 -0.760 0.854
C -0.420 -1.144 -0.046
O -1.587 -1.012 0.192
N 0.012 -1.767 -1.251
C 0.168 -1.060 -2.294
C -0.025 0.376 -2.317
N -0.146 1.528 -2.297
H -0.671 2.174 2.593
H -1.349 1.343 1.179
H 0.283 2.064 1.105
H 1.291 -1.666 1.099
H 1.414 -0.121 0.282
H 0.470 -1.527 -3.223

15
CSCC(=O)/N=C\C#N conformer 4, 3.00 kcal/mol
C -1.722 -1.455 -0.250
S -0.511 -1.234 1.066
C 1.008 -1.159 0.093
C 1.423 0.232 -0.326
O 2.556 0.633 -0.277
N 0.387 1.014 -0.894
C -0.073 2.016 -0.265
C 0.348 2.419 1.060
N 0.652 2.767 2.121
H -2.692 -1.535 0.234
H -1.727 -0.608 -0.931
H -1.522 -2.374 -0.797
H 0.891 -1.777 -0.798
H 1.819 -1.566 0.692
H -0.837 2.629 -0.727